Conformers (calculated, gas phase, atoms numbered as in the SMILES, hydrogens last, ±0.4 kJ/mol)

**Nc1cccnc1SC[C@H]1NC[C@H]1S(=O)(=O)[C@@H]1CCCCCN1**

conformer: shape | ΔE (kJ/mol)
1: H24-N1-C2-C3 -23°; N6-C7-S8-C9 25°; C7-S8-C9-C10 -102°; S8-C9-C10-N11 72°; C12-C13-S14-O15 56°; hydrogen bond N11-H···N6 2.15 Å | 0.00
2: H24-N1-C2-C3 152°; N6-C7-S8-C9 -2°; C7-S8-C9-C10 -93°; S8-C9-C10-N11 74°; C12-C13-S14-O15 58°; hydrogen bond N11-H···N6 2.24 Å | 0.86
3: H24-N1-C2-C3 152°; N6-C7-S8-C9 -4°; C7-S8-C9-C10 79°; S8-C9-C10-N11 62°; C12-C13-S14-O15 159° | 8.84
4: H24-N1-C2-C3 153°; N6-C7-S8-C9 -4°; C7-S8-C9-C10 83°; S8-C9-C10-N11 74°; C12-C13-S14-O15 -51° | 11.05
5: H24-N1-C2-C3 -154°; N6-C7-S8-C9 8°; C7-S8-C9-C10 75°; S8-C9-C10-N11 67°; C12-C13-S14-O15 177° | 16.61

**Nc1cccnc1SC[C@H]1NC[C@@H]1S(=O)(=O)[C@H]1CCCCCN1**

1: H24-N1-C2-C3 -22°; N6-C7-S8-C9 15°; C7-S8-C9-C10 -76°; S8-C9-C10-N11 -160°; C12-C13-S14-O15 -56° | 0.00
2: H24-N1-C2-C3 -22°; N6-C7-S8-C9 3°; C7-S8-C9-C10 115°; S8-C9-C10-N11 -177°; C12-C13-S14-O15 -84° | 3.18
3: H24-N1-C2-C3 19°; N6-C7-S8-C9 -34°; C7-S8-C9-C10 -62°; S8-C9-C10-N11 -167°; C12-C13-S14-O15 177°; hydrogen bond N23-H···N11 2.21 Å | 16.61
4: H24-N1-C2-C3 -19°; N6-C7-S8-C9 30°; C7-S8-C9-C10 86°; S8-C9-C10-N11 -179°; C12-C13-S14-O15 -163° | 17.83
5: H24-N1-C2-C3 -152°; N6-C7-S8-C9 10°; C7-S8-C9-C10 177°; S8-C9-C10-N11 73°; C12-C13-S14-O15 84° | 29.56

**Nc1ccnc(C(=O)[C@]23CCC[C@H]2[C@@](Cl)(OC(F)(F)F)CCC3)c1**

1: H25-N1-C2-C3 -162°; N5-C6-C7-O8 165°; C6-C7-C9-C10 66°; C13-C14-O16-C17 -71°; C14-O16-C17-F18 157°; C7 on C9 axial; C10 on C9 equatorial; C12 on C13 axial; Cl15 on C14 axial; O16 on C14 equatorial | 0.00
2: H25-N1-C2-C3 23°; N5-C6-C7-O8 166°; C6-C7-C9-C10 69°; C13-C14-O16-C17 -71°; C14-O16-C17-F18 157°; C7 on C9 axial; C10 on C9 equatorial; C12 on C13 axial; Cl15 on C14 axial; O16 on C14 equatorial | 1.39
3: H25-N1-C2-C3 162°; N5-C6-C7-O8 175°; C6-C7-C9-C10 -52°; C13-C14-O16-C17 167°; C14-O16-C17-F18 -76° | 12.29
4: H25-N1-C2-C3 -161°; N5-C6-C7-O8 165°; C6-C7-C9-C10 -48°; C13-C14-O16-C17 -168°; C14-O16-C17-F18 -157° | 13.60
5: H25-N1-C2-C3 162°; N5-C6-C7-O8 177°; C6-C7-C9-C10 65°; C13-C14-O16-C17 169°; C14-O16-C17-F18 -79° | 14.13